# Bond strengths, computed (isolated molecules, 298.15 K, ±0.6 kcal/mol)

## Clc1ccc(C(Br)CCc2ccncc2)cc1

bond: radicals formed | bond dissociation enthalpy (kcal/mol)
C-Cl: chlorine atom, [Cl] + BrC(CCc1ccncc1)c1cc[c]cc1 | 97.0
C-C: Clc1cc[c]cc1 + Br[CH]CCc1ccncc1 | 102.7
C-Br: Clc1ccc([CH]CCc2ccncc2)cc1 + bromine atom, [Br] | 58.8
C-C: Clc1ccc([CH]Br)cc1 + [CH2]Cc1ccncc1 | 79.7
C-C: [CH2]C(Br)c1ccc(Cl)cc1 + [CH2]c1ccncc1 | 77.8
C-C: [CH2]CC(Br)c1ccc(Cl)cc1 + [c]1ccncc1 | 103.9
C-H: Clc1[c]cc(C(Br)CCc2ccncc2)cc1 + hydrogen atom, [H] | 114.7
C-H: Clc1c[c]c(C(Br)CCc2ccncc2)cc1 + hydrogen atom, [H] | 112.9
C-H: Clc1ccc([C](Br)CCc2ccncc2)cc1 + hydrogen atom, [H] | 86.8
C-H: Clc1ccc(C(Br)[CH]Cc2ccncc2)cc1 + hydrogen atom, [H] | 96.5
C-H: Clc1ccc(C(Br)C[CH]c2ccncc2)cc1 + hydrogen atom, [H] | 89.5
C-H: Clc1ccc(C(Br)CCc2[c]cncc2)cc1 + hydrogen atom, [H] | 113.0
C-H: Clc1ccc(C(Br)CCc2c[c]ncc2)cc1 + hydrogen atom, [H] | 107.3

## FC(Br)CCS

C-F: fluorine atom, [F] + SCC[CH]Br | 111.3
C-Br: F[CH]CCS + bromine atom, [Br] | 70.7
C-C: F[CH]Br + [CH2]CS | 92.0
C-C: [CH2]C(F)Br + [CH2]S | 82.8
C-S: [CH2]CC(F)Br + sulfanyl radical, [SH] | 74.8
C-H: F[C](Br)CCS + hydrogen atom, [H] | 98.8
C-H: FC(Br)[CH]CS + hydrogen atom, [H] | 97.2
C-H: FC(Br)C[CH]S + hydrogen atom, [H] | 94.0
S-H: FC(Br)CC[S] + hydrogen atom, [H] | 87.1

## FC(Br)CCc1ccc(C(F)(F)F)cc1

C-F: fluorine atom, [F] + FC(F)(F)c1ccc(CC[CH]Br)cc1 | 111.6
C-Br: F[CH]CCc1ccc(C(F)(F)F)cc1 + bromine atom, [Br] | 70.9
C-C: F[CH]Br + [CH2]Cc1ccc(C(F)(F)F)cc1 | 93.7
C-C: [CH2]C(F)Br + [CH2]c1ccc(C(F)(F)F)cc1 | 77.4
C-C: [CH2]CC(F)Br + FC(F)(F)c1cc[c]cc1 | 104.0
C-C: FC(Br)CCc1cc[c]cc1 + F[C](F)F | 110.7
C-F: F[C](F)c1ccc(CCC(F)Br)cc1 + fluorine atom, [F] | 119.3
C-H: F[C](Br)CCc1ccc(C(F)(F)F)cc1 + hydrogen atom, [H] | 98.9
C-H: FC(Br)[CH]Cc1ccc(C(F)(F)F)cc1 + hydrogen atom, [H] | 98.1
C-H: FC(Br)C[CH]c1ccc(C(F)(F)F)cc1 + hydrogen atom, [H] | 89.1
C-H: FC(Br)CCc1[c]cc(C(F)(F)F)cc1 + hydrogen atom, [H] | 113.3
C-H: FC(Br)CCc1c[c]c(C(F)(F)F)cc1 + hydrogen atom, [H] | 114.2